**Calculated proton affinities of BrC1COO1 (isolated molecules, 298.15 K, ±0.4 kcal/mol)**

| ion formed | atom | proton affinity (kcal/mol) |
| --- | --- | --- |
| BrC1CO[OH+]1 | O | 169.5 |
| BrC1C[OH+]O1 | O | 169.0 |